## Geometry of c1ncc(CC[C@H]2CO[C@H]3CCCS[C@H]3C2)cn1, C14H20N2OS (calculated, gas phase, Å, at the energy minimum)

38
C14H20N2OS
C 2.7638 -0.7396 4.2053
N 2.1762 0.4266 3.9481
C 0.9247 0.3565 3.4891
C 0.2559 -0.8433 3.2816
C -1.1391 -0.9109 2.7306
C -1.1870 -1.4993 1.3168
C -0.3830 -0.7142 0.2873
C -0.4624 -1.4045 -1.0627
O 0.3686 -0.7972 -2.0441
C 0.6466 0.5806 -1.8524
C 1.0559 1.1374 -3.2058
C -0.0710 1.1054 -4.2309
C -1.2672 1.9337 -3.7904
S -2.0030 1.3140 -2.2603
C -0.5183 1.3347 -1.2183
C -0.8678 0.7347 0.1552
C 0.9822 -1.9882 3.5995
N 2.2317 -1.9542 4.0601
H 3.7793 -0.6989 4.5745
H 0.4335 1.3013 3.2825
H -1.5735 0.0902 2.7342
H -1.7592 -1.5231 3.3878
H -2.2296 -1.5472 0.9907
H -0.8181 -2.5281 1.3482
H 0.6677 -0.7115 0.5944
H -0.1292 -2.4396 -0.9814
H -1.4999 -1.4012 -1.4137
H 1.4978 0.6852 -1.1637
H 1.9043 0.5557 -3.5668
H 1.4022 2.1652 -3.0640
H -0.3842 0.0740 -4.3909
H 0.2979 1.4939 -5.1826
H -0.9839 2.9792 -3.6477
H -2.0657 1.9025 -4.5305
H -0.2129 2.3770 -1.1037
H -1.9510 0.7742 0.3041
H -0.4220 1.3507 0.9377
H 0.5399 -2.9717 3.4822

Rotational constants (GHz): 0.894, 0.182, 0.175